Heats of reaction, computed (isolated molecules, 298.15 K, machine-learned potential, ±0.03 eV):

reaction: type; ΔH (eV)
COc1nc(O)cs1 + ClCl (chlorine) → COc1nc(O)c(Cl)s1 + Cl (hydrogen chloride): chlorination of the aromatic ring; -1.017
COc1nc(OC(C)=O)cs1 + C (methane) → CC (ethane) + COc1nc(OC=O)cs1: exchange of groups with methane; 0.445
COc1nc([N+](=O)[O-])cs1 + ClCl (chlorine) → O=[N+]([O-])c1csc(OCCl)n1 + Cl (hydrogen chloride): chlorination of a saturated carbon; -1.183
COc1nccs1 + ClCl (chlorine) → ClCOc1nccs1 + Cl (hydrogen chloride): chlorination of a saturated carbon; -1.228
CS(=O)(=O)c1csc(-c2ccccc2)n1 + O[N+](=O)[O-] (nitric acid) → CS(=O)(=O)c1nc(-c2ccccc2)sc1[N+](=O)[O-] + O (water): nitration of the aromatic ring with nitric acid; -0.676